# Geometry of CC#C[C@H]1C(=O)NC(=O)[C@@H]1OC(C)=O, C9H9NO4 (calculated, isolated molecules, Å, at the energy minimum)

23
CC#C[C@H]1C(=O)NC(=O)[C@@H]1OC(C)=O
C 1.382 4.146 -0.168
C 0.747 2.851 0.052
C 0.217 1.787 0.251
C -0.431 0.503 0.467
C -1.939 0.635 0.722
O -2.487 1.404 1.462
N -2.573 -0.323 -0.050
C -1.735 -1.098 -0.823
O -2.050 -2.045 -1.490
C -0.347 -0.463 -0.726
O 0.694 -1.423 -0.680
C 0.558 -2.380 0.268
C 1.655 -3.390 0.173
O -0.344 -2.377 1.064
H 2.235 4.271 0.496
H 1.732 4.235 -1.194
H 0.677 4.952 0.025
H -0.028 0.014 1.354
H -3.562 -0.502 0.024
H -0.172 0.093 -1.645
H 1.611 -3.873 -0.800
H 2.620 -2.894 0.256
H 1.538 -4.123 0.962

Rotational constants (GHz): 0.954, 0.497, 0.388